Conformers (computed, isolated molecules, atoms numbered as in the SMILES, hydrogens last, machine-learned potential, ±0.1 kcal/mol)

N#C[C@@H]1O[C@H]1C(=O)O:

| conformer | shape | relative energy (kcal/mol) |
| --- | --- | --- |
| 1 | O4-C5-C6-O7 33°; C5-C6-O8-H11 -178° | 0.00 |
| 2 | O4-C5-C6-O7 -151°; C5-C6-O8-H11 179° | 0.26 |
| 3 | O4-C5-C6-O7 -175°; C5-C6-O8-H11 -7°; hydrogen bond O8-H···O4 2.06 Å | 1.65 |

11
N#C[C@@H]1O[C@H]1C(=O)O conformer 1, 0.00 kcal/mol
N -1.40 -0.27 3.18
C -0.89 -0.49 2.17
C -0.27 -0.77 0.89
O 1.14 -0.64 0.83
C 0.37 0.33 0.14
C 0.38 0.21 -1.35
O 0.45 -0.82 -1.95
O 0.27 1.42 -1.92
H -0.69 -1.59 0.33
H 0.38 1.33 0.56
H 0.26 1.28 -2.88

11
N#C[C@@H]1O[C@H]1C(=O)O conformer 2, 0.26 kcal/mol
N -0.97 -3.30 -0.55
C -0.45 -2.27 -0.49
C 0.19 -0.97 -0.44
O 1.06 -0.74 0.65
C -0.17 -0.03 0.63
C -0.12 1.44 0.37
O -0.94 2.21 0.81
O 0.91 1.80 -0.42
H 0.53 -0.58 -1.40
H -0.90 -0.32 1.37
H 0.85 2.75 -0.53

11
N#C[C@@H]1O[C@H]1C(=O)O conformer 3, 1.65 kcal/mol
N -1.25 -1.05 2.97
C -0.73 -0.52 2.08
C -0.07 0.12 0.96
O -0.91 0.89 0.10
C -0.36 -0.33 -0.41
C 0.71 -0.17 -1.46
O 1.19 -1.11 -2.02
O 1.10 1.09 -1.67
H 0.89 0.56 1.18
H -1.06 -1.14 -0.56
H 0.51 1.68 -1.17

C#Cc1ccccc1Oc1cc(O)c(NC)c(S)c1C(C)(C)C:

| conformer | shape | relative energy (kcal/mol) |
| --- | --- | --- |
| 1 | C7-C8-O9-C10 4°; C8-O9-C10-C11 85°; C11-C12-O13-H30 169°; C12-C14-N15-C16 -87°; C14-C17-S18-H35 -45° | 0.00 |
| 2 | C7-C8-O9-C10 10°; C8-O9-C10-C11 76°; C11-C12-O13-H30 2°; C12-C14-N15-C16 -98°; C14-C17-S18-H35 14° | 0.26 |
| 3 | C7-C8-O9-C10 -130°; C8-O9-C10-C11 39°; C11-C12-O13-H30 -4°; C12-C14-N15-C16 94°; C14-C17-S18-H35 -13° | 1.52 |
| 4 | C7-C8-O9-C10 -23°; C8-O9-C10-C11 -57°; C11-C12-O13-H30 -170°; C12-C14-N15-C16 94°; C14-C17-S18-H35 -119° | 1.81 |
| 5 | C7-C8-O9-C10 -119°; C8-O9-C10-C11 25°; C11-C12-O13-H30 -171°; C12-C14-N15-C16 95°; C14-C17-S18-H35 -124° | 2.54 |

C[C@@H](C=[N+]=[N-])CCC(F)(F)F:

| conformer | shape | relative energy (kcal/mol) |
| --- | --- | --- |
| 1 | C1-C2-C3-N4 86°; C1-C2-C6-C7 175°; C2-C6-C7-C8 -177°; C6-C7-C8-F9 179° | 0.00 |
| 2 | C1-C2-C3-N4 17°; C1-C2-C6-C7 -61°; C2-C6-C7-C8 -174°; C6-C7-C8-F9 61° | 0.26 |
| 3 | C1-C2-C3-N4 39°; C1-C2-C6-C7 174°; C2-C6-C7-C8 179°; C6-C7-C8-F9 -61° | 0.26 |
| 4 | C1-C2-C3-N4 43°; C1-C2-C6-C7 -178°; C2-C6-C7-C8 -65°; C6-C7-C8-F9 -171° | 0.41 |
| 5 | C1-C2-C3-N4 80°; C1-C2-C6-C7 -180°; C2-C6-C7-C8 -65°; C6-C7-C8-F9 -50° | 0.48 |